## Reaction energies (calculated, gas phase, 298.15 K, ±0.5 kcal/mol)

| reaction | type | reaction enthalpy (kcal/mol) | ΔG (kcal/mol) |
| --- | --- | --- | --- |
| COC(=O)OCS + O (water) -> CO (methanol) + O=C(O)OCS | hydrolysis of the C(=O)-O bond | 4.8 | 3.7 |
| COC(=O)OCS + ClCl (chlorine) -> O=C(OCS)OCCl + Cl (hydrogen chloride) | chlorination of a saturated carbon | -27.9 | -27.2 |